Reaction enthalpies from bond strengths (computed, isolated molecules, 298.15 K, bond dissociation enthalpies in kJ/mol, from a machine-learned potential, ±1.7 kJ/mol)

CCCS + C (methane) -> CC(C)CS + [H][H] (hydrogen); broken C-H in CCCS 408.4, C-H in C (methane) 438.0; formed C-C in CC(C)CS 365.3, H-H in [H][H] (hydrogen) 435.4; ΔH 846.4 - 800.7 = 45.7 kJ/mol